# Electron affinities of radicals, calculated (gas phase, 298.15 K, from a machine-learned potential, ±0.5 kcal/mol)

radical,anion,electron affinity (kcal/mol)
CSC1=CC(Cc2ccccc2)=N[N]1,CSc1cc(Cc2ccccc2)n[n-]1,66.0
CS[CH]C(=O)CC(C)C,CS[CH-]C(=O)CC(C)C,44.1
CSCC(=O)[CH]C(C)C,CSCC(=O)[CH-]C(C)C,45.2
CC(C)(C)C1=NC(C=O)=C[N]1,CC(C)(C)c1nc(C=O)c[n-]1,75.1